Computed conformers (gas phase, atoms numbered as in the SMILES, hydrogens last, machine-learned potential, ±0.4 kJ/mol)

O=N[C@H](Cc1ccccc1)c1ccccc1:

| conformer | shape | energy above the lowest (kJ/mol) |
| --- | --- | --- |
| 1 | O1-N2-C3-C4 -108°; N2-C3-C4-C5 176°; C3-C4-C5-C6 -88°; N2-C3-C11-C12 49° | 0.0 |
| 2 | O1-N2-C3-C4 -107°; N2-C3-C4-C5 180°; C3-C4-C5-C6 94°; N2-C3-C11-C12 -133° | 0.1 |
| 3 | O1-N2-C3-C4 12°; N2-C3-C4-C5 173°; C3-C4-C5-C6 -84°; N2-C3-C11-C12 -127° | 1.6 |
| 4 | O1-N2-C3-C4 -122°; N2-C3-C4-C5 66°; C3-C4-C5-C6 -91°; N2-C3-C11-C12 -122° | 3.5 |

O=N[C@H](Cc1ccco1)c1ccccc1:

| conformer | shape | energy above the lowest (kJ/mol) |
| --- | --- | --- |
| 1 | O1-N2-C3-C4 12°; N2-C3-C4-C5 176°; C3-C4-C5-C6 115°; N2-C3-C10-C11 55° | 0.0 |
| 2 | O1-N2-C3-C4 -121°; N2-C3-C4-C5 68°; C3-C4-C5-C6 -107°; N2-C3-C10-C11 -120° | 1.5 |
| 3 | O1-N2-C3-C4 13°; N2-C3-C4-C5 175°; C3-C4-C5-C6 -88°; N2-C3-C10-C11 -124° | 4.1 |
| 4 | O1-N2-C3-C4 -87°; N2-C3-C4-C5 -67°; C3-C4-C5-C6 -106°; N2-C3-C10-C11 -137° | 5.9 |

O=N[C@H](Cc1ccco1)c1cccs1:

| conformer | shape | energy above the lowest (kJ/mol) |
| --- | --- | --- |
| 1 | O1-N2-C3-C4 -116°; N2-C3-C4-C5 -178°; C3-C4-C5-C6 107°; N2-C3-C10-C11 -121° | 0.0 |
| 2 | O1-N2-C3-C4 -126°; N2-C3-C4-C5 66°; C3-C4-C5-C6 -111°; N2-C3-C10-C11 -104° | 0.9 |
| 3 | O1-N2-C3-C4 -128°; N2-C3-C4-C5 72°; C3-C4-C5-C6 109°; N2-C3-C10-C11 -104° | 4.3 |
| 4 | O1-N2-C3-C4 -115°; N2-C3-C4-C5 179°; C3-C4-C5-C6 -93°; N2-C3-C10-C11 -125° | 4.3 |
| 5 | O1-N2-C3-C4 -124°; N2-C3-C4-C5 -70°; C3-C4-C5-C6 79°; N2-C3-C10-C11 56° | 7.4 |

O=N[C@H](Cc1cccs1)C(=O)O:

| conformer | shape | energy above the lowest (kJ/mol) |
| --- | --- | --- |
| 1 | O1-N2-C3-C4 1°; N2-C3-C4-C5 175°; C3-C4-C5-C6 94°; N2-C3-C10-O11 88°; C3-C10-O12-H19 177° | 0.0 |
| 2 | O1-N2-C3-C4 -116°; N2-C3-C4-C5 70°; C3-C4-C5-C6 -95°; N2-C3-C10-O11 127°; C3-C10-O12-H19 180° | 2.1 |
| 3 | O1-N2-C3-C4 12°; N2-C3-C4-C5 72°; C3-C4-C5-C6 -106°; N2-C3-C10-O11 106°; C3-C10-O12-H19 177° | 3.8 |
| 4 | O1-N2-C3-C4 -4°; N2-C3-C4-C5 178°; C3-C4-C5-C6 -84°; N2-C3-C10-O11 -107°; C3-C10-O12-H19 -180° | 5.4 |
| 5 | O1-N2-C3-C4 -114°; N2-C3-C4-C5 69°; C3-C4-C5-C6 -96°; N2-C3-C10-O11 -119°; C3-C10-O12-H19 -179° | 5.9 |

O=N[C@H](Cc1cccs1)[C@@H]1CO1:

| conformer | shape | energy above the lowest (kJ/mol) |
| --- | --- | --- |
| 1 | O1-N2-C3-C4 -117°; N2-C3-C4-C5 69°; C3-C4-C5-C6 -90°; N2-C3-C10-C11 -99° | 0.0 |
| 2 | O1-N2-C3-C4 128°; N2-C3-C4-C5 -68°; C3-C4-C5-C6 77°; N2-C3-C10-C11 -94° | 0.3 |
| 3 | O1-N2-C3-C4 20°; N2-C3-C4-C5 69°; C3-C4-C5-C6 -97°; N2-C3-C10-C11 -85° | 1.9 |
| 4 | O1-N2-C3-C4 -110°; N2-C3-C4-C5 -69°; C3-C4-C5-C6 -93°; N2-C3-C10-C11 -104° | 3.3 |
| 5 | O1-N2-C3-C4 -125°; N2-C3-C4-C5 -69°; C3-C4-C5-C6 73°; N2-C3-C10-C11 -98° | 3.9 |

O=N[C@H](Cc1cccs1)OC(F)(F)F:

| conformer | shape | energy above the lowest (kJ/mol) |
| --- | --- | --- |
| 1 | O1-N2-C3-C4 119°; N2-C3-C4-C5 169°; C3-C4-C5-C6 92°; N2-C3-O10-C11 -96°; C3-O10-C11-F12 52° | 0.0 |
| 2 | O1-N2-C3-C4 -80°; N2-C3-C4-C5 177°; C3-C4-C5-C6 88°; N2-C3-O10-C11 -91°; C3-O10-C11-F12 54° | 1.2 |
| 3 | O1-N2-C3-C4 123°; N2-C3-C4-C5 -65°; C3-C4-C5-C6 -82°; N2-C3-O10-C11 -97°; C3-O10-C11-F12 173° | 3.7 |
| 4 | O1-N2-C3-C4 122°; N2-C3-C4-C5 66°; C3-C4-C5-C6 -101°; N2-C3-O10-C11 -98°; C3-O10-C11-F12 51° | 5.7 |
| 5 | O1-N2-C3-C4 124°; N2-C3-C4-C5 70°; C3-C4-C5-C6 -90°; N2-C3-O10-C11 -100°; C3-O10-C11-F12 -67° | 5.7 |